Conformers of C#CC[C@H](CC(C)=O)C(=O)O (computed, isolated molecules, atoms numbered as in the SMILES, hydrogens last, ±0.1 kcal/mol)

conformer: shape | energy above the lowest (kcal/mol)
1: C2-C3-C4-C5 -62°; C3-C4-C5-C6 176°; C4-C5-C6-C7 170°; C3-C4-C9-O10 100°; C4-C9-O11-H21 179° | 0.00
2: C2-C3-C4-C5 62°; C3-C4-C5-C6 170°; C4-C5-C6-C7 151°; C3-C4-C9-O10 123°; C4-C9-O11-H21 180° | 0.06
3: C2-C3-C4-C5 -59°; C3-C4-C5-C6 -69°; C4-C5-C6-C7 176°; C3-C4-C9-O10 -19°; C4-C9-O11-H21 178° | 0.25
4: C2-C3-C4-C5 54°; C3-C4-C5-C6 68°; C4-C5-C6-C7 -168°; C3-C4-C9-O10 -15°; C4-C9-O11-H21 177° | 1.03
5: C2-C3-C4-C5 60°; C3-C4-C5-C6 170°; C4-C5-C6-C7 162°; C3-C4-C9-O10 -59°; C4-C9-O11-H21 180° | 1.52